Calculated proton affinities of O=C(C=CO)Cc1ccccc1 (isolated molecules, 298.15 K, ±2 kJ/mol):

ion formed,atom,proton affinity (kJ/mol)
OC=CC(=[OH+])Cc1ccccc1,O,872.0